Bond strengths (calculated, isolated molecules, 298.15 K, ±2 kJ/mol)

CC(C)C1COC(C=O)C1:

bond: radicals formed, bond dissociation enthalpy (kJ/mol)
- C-C: CC(C)C1C[CH]OC1 + [CH]=O, 325.5
- C-H: CC(C)C1CO[C](C=O)C1 + [H], 327.5
- C-C: C[CH]C + O=CC1C[CH]CO1, 362.8
- C-C: [CH3] + C[CH]C1COC(C=O)C1, 371.5
- C-H: CC(C)C1COC([C]=O)C1 + [H], 374.3
- C-H: CC(C)C1[CH]OC(C=O)C1 + [H], 395.1
- C-H: CC(C)[C]1COC(C=O)C1 + [H], 408.7
- C-H: C[C](C)C1COC(C=O)C1 + [H], 408.8
- C-H: CC(C)C1[CH]C(C=O)OC1 + [H], 412.2
- C-H: [CH2]C(C)C1COC(C=O)C1 + [H], 427.4

C=Cc1ccoc1NN:

- N-N: C=Cc1ccoc1[NH] + [NH2], 157.9
- N-H: C=Cc1ccoc1[N]N + [H], 277.3
- N-H: C=Cc1ccoc1N[NH] + [H], 338.2
- C-N: C=Cc1[c]occ1 + [NH]N, 380.3
- C-H: C=[C]c1ccoc1NN + [H], 433.9
- C-H: [CH]=Cc1ccoc1NN + [H], 462.5
- C-H: C=Cc1c[c]oc1NN + [H], 496.2
- C-H: C=Cc1[c]coc1NN + [H], 499.8
- C-C: [CH]=C + NNc1[c]cco1, 518.7

CSCC(C)CC1CC1:

- C-S: [CH3] + CC(C[S])CC1CC1, 303.9
- C-S: C[S] + [CH2]C(C)CC1CC1, 307.4
- C-C: [CH2]SC + C[CH]CC1CC1, 337.1
- C-C: C[CH]CSC + [CH2]C1CC1, 350.8
- C-C: CSC[CH]CC1CC1 + [CH3], 364.5
- C-H: CS[CH]C(C)CC1CC1 + [H], 389.7
- C-H: [CH2]SCC(C)CC1CC1 + [H], 390.8
- C-H: CSC[C](C)CC1CC1 + [H], 399.0
- C-H: CSCC(C)[CH]C1CC1 + [H], 410.1
- C-C: [CH2]C(C)CSC + [CH]1CC1, 412.7
- C-H: [CH2]C(CSC)CC1CC1 + [H], 424.7
- C-H: CSCC(C)C[C]1CC1 + [H], 441.9
- C-H: CSCC(C)CC1[CH]C1 + [H], 456.1

COCC(C)CC(=O)OC:

- C-O: [CH3] + COC(=O)CC(C)C[O], 347.8
- C-C: C[CH]COC + [CH2]C(=O)OC, 360.5
- C-C: [CH2]OC + C[CH]CC(=O)OC, 360.5
- C-O: C[O] + [CH2]C(C)CC(=O)OC, 362.2
- C-O: COCC(C)CC([O])=O + [CH3], 364.9
- C-C: COC[CH]CC(=O)OC + [CH3], 376.9
- C-C: [CH2]C(C)COC + CO[C]=O, 394.9
- C-H: COCC(C)[CH]C(=O)OC + [H], 396.6
- C-H: CO[CH]C(C)CC(=O)OC + [H], 400.6
- C-H: [CH2]OCC(C)CC(=O)OC + [H], 402.1
- C-H: COC[C](C)CC(=O)OC + [H], 412.9
- C-H: [CH2]OC(=O)CC(C)COC + [H], 415.2
- C-O: COCC(C)C[C]=O + C[O], 418.8
- C-H: [CH2]C(COC)CC(=O)OC + [H], 427.8

COC(=O)c1ccc(C(C)C)cn1:

- C-C: C[CH]c1ccc(C(=O)OC)nc1 + [CH3], 317.6
- C-H: COC(=O)c1ccc([C](C)C)cn1 + [H], 360.5
- C-O: [CH3] + CC(C)c1ccc(C([O])=O)nc1, 364.8
- C-H: [CH2]OC(=O)c1ccc(C(C)C)cn1 + [H], 414.3
- C-O: C[O] + CC(C)c1ccc([C]=O)nc1, 419.5
- C-C: CO[C]=O + CC(C)c1cc[c]nc1, 421.3
- C-H: [CH2]C(C)c1ccc(C(=O)OC)nc1 + [H], 425.8
- C-C: COC(=O)c1cc[c]cn1 + C[CH]C, 427.7
- C-H: COC(=O)c1ccc(C(C)C)[c]n1 + [H], 445.3
- C-H: COC(=O)c1c[c]c(C(C)C)cn1 + [H], 467.1
- C-H: COC(=O)c1[c]cc(C(C)C)cn1 + [H], 479.0

CC(=O)OC(CC#N)Cc1ccc(N)cc1:

- C-C: CC(=O)O[CH]CC#N + [CH2]c1ccc(N)cc1, 335.8
- C-C: CC(=O)O[CH]Cc1ccc(N)cc1 + [CH2]C#N, 353.7
- C-H: CC(=O)OC([CH]c1ccc(N)cc1)CC#N + [H], 380.2
- N-H: CC(=O)OC(CC#N)Cc1ccc([NH])cc1 + [H], 381.9
- C-O: CC([O])=O + N#CC[CH]Cc1ccc(N)cc1, 382.4
- C-C: [CH3] + N#CCC(Cc1ccc(N)cc1)O[C]=O, 398.9
- C-H: CC(=O)OC([CH]C#N)Cc1ccc(N)cc1 + [H], 399.8
- C-H: [CH2]C(=O)OC(CC#N)Cc1ccc(N)cc1 + [H], 412.5
- C-H: CC(=O)O[C](CC#N)Cc1ccc(N)cc1 + [H], 420.3
- C-O: C[C]=O + N#CCC([O])Cc1ccc(N)cc1, 422.7
- C-N: CC(=O)OC(CC#N)Cc1cc[c]cc1 + [NH2], 437.4
- C-C: [CH2]C(CC#N)OC(C)=O + Nc1cc[c]cc1, 448.0
- C-H: CC(=O)OC(CC#N)Cc1[c]cc(N)cc1 + [H], 473.1
- C-H: CC(=O)OC(CC#N)Cc1c[c]c(N)cc1 + [H], 473.9
- C-C: [CH2]C(Cc1ccc(N)cc1)OC(C)=O + [C]#N, 512.8

C1CC2CC2SCN1:

- C-H: [CH]1NCCC2CC2S1 + [H], 371.9
- C-H: [CH]1CC2CC2SCN1 + [H], 383.6
- N-H: C1CC2CC2SC[N]1 + [H], 389.6
- C-H: [CH]1CNCSC2CC12 + [H], 395.8
- C-H: C1CC2C[C]2SCN1 + [H], 413.1
- C-H: C1C[C]2CC2SCN1 + [H], 427.2
- C-H: [CH]1C2CCNCSC12 + [H], 442.5

CNc1cccc(C(=O)Nc2c[nH]cn2)c1:

- C-N: [CH3] + [NH]c1cccc(C(=O)Nc2c[nH]cn2)c1, 305.4
- C-N: CNc1cccc([C]=O)c1 + [NH]c1c[nH]cn1, 348.3
- N-H: CNc1cccc(C(=O)NC2=C[N]C=N2)c1 + [H], 371.0
- N-H: C[N]c1cccc(C(=O)Nc2c[nH]cn2)c1 + [H], 373.1
- C-H: [CH2]Nc1cccc(C(=O)Nc2c[nH]cn2)c1 + [H], 382.5
- N-H: CNc1cccc(C(=O)[N]c2c[nH]cn2)c1 + [H], 400.1
- C-N: C[NH] + O=C(Nc1c[nH]cn1)c1c[c]ccc1, 423.9
- C-C: CNc1c[c]ccc1 + O=[C]Nc1c[nH]cn1, 429.3
- C-H: CNc1[c]c(C(=O)Nc2c[nH]cn2)ccc1 + [H], 466.0
- C-H: CNc1cc[c]c(C(=O)Nc2c[nH]cn2)c1 + [H], 468.0
- C-H: CNc1c[c]cc(C(=O)Nc2c[nH]cn2)c1 + [H], 471.0
- C-H: CNc1[c]ccc(C(=O)Nc2c[nH]cn2)c1 + [H], 472.7
- C-N: CNc1cccc(C([NH])=O)c1 + [c]1c[nH]cn1, 490.2
- C-H: CNc1cccc(C(=O)Nc2c[nH][c]n2)c1 + [H], 491.9
- C-H: CNc1cccc(C(=O)Nc2[c][nH]cn2)c1 + [H], 512.3